## Bond dissociation enthalpy by substituent, calculated (isolated molecules, 298.15 K, machine-learned potential, ±0.02 eV)

{"substituent": "formyl", "molecule": "O=CCNC(=O)NCCO", "product": "O=CC[N]C(=O)NCCO + [H]", "bond_dissociation_enthalpy_ev": 4.597}
{"substituent": "trifluoromethyl", "molecule": "O=C(NCCO)NCC(F)(F)F", "product": "O=C([N]CC(F)(F)F)NCCO + [H]", "bond_dissociation_enthalpy_ev": 4.475}
{"substituent": "vinyl", "molecule": "C=CCNC(=O)NCCO", "product": "C=CC[N]C(=O)NCCO + [H]", "bond_dissociation_enthalpy_ev": 4.431}
{"substituent": "methoxycarbonyl", "molecule": "COC(=O)CNC(=O)NCCO", "product": "COC(=O)C[N]C(=O)NCCO + [H]", "bond_dissociation_enthalpy_ev": 4.383}
{"substituent": "fluoro", "molecule": "O=C(NCF)NCCO", "product": "O=C([N]CF)NCCO + [H]", "bond_dissociation_enthalpy_ev": 4.547}
{"substituent": "acetyl", "molecule": "CC(=O)CNC(=O)NCCO", "product": "CC(=O)C[N]C(=O)NCCO + [H]", "bond_dissociation_enthalpy_ev": 4.486}
{"substituent": "tert-butyl", "molecule": "CC(C)(C)CNC(=O)NCCO", "product": "CC(C)(C)C[N]C(=O)NCCO + [H]", "bond_dissociation_enthalpy_ev": 4.402}
{"substituent": "ethynyl", "molecule": "C#CCNC(=O)NCCO", "product": "C#CC[N]C(=O)NCCO + [H]", "bond_dissociation_enthalpy_ev": 4.484}
{"substituent": "bromo", "molecule": "O=C(NCBr)NCCO", "product": "O=C([N]CBr)NCCO + [H]", "bond_dissociation_enthalpy_ev": 4.536}
{"substituent": "acetamido", "molecule": "CC(=O)NCNC(=O)NCCO", "product": "CC(=O)NC[N]C(=O)NCCO + [H]", "bond_dissociation_enthalpy_ev": 4.521}
{"substituent": "isopropyl", "molecule": "CC(C)CNC(=O)NCCO", "product": "CC(C)C[N]C(=O)NCCO + [H]", "bond_dissociation_enthalpy_ev": 4.364}
{"substituent": "methylsulfonyl", "molecule": "CS(=O)(=O)CNC(=O)NCCO", "product": "CS(=O)(=O)C[N]C(=O)NCCO + [H]", "bond_dissociation_enthalpy_ev": 4.654}